Conformers, computed (gas phase, atoms numbered as in the SMILES, hydrogens last, from a machine-learned potential, ±0.4 kJ/mol)

CO[C@@]1(F)CN(COCCO)[C@H]2CNCO[C@@H]21:

{"conformer": "1", "shape": "C1-O2-C3-F4 63°; C5-N6-C7-O8 174°; N6-C7-O8-C9 -61°; C7-O8-C9-C10 -38°; O8-C9-C10-O11 82°; N6 on C12 equatorial; C3 on C17 equatorial; hydrogen bond O11-H···N6 1.94 Å", "energy_above_the_lowest_kj_per_mol": 0.00}
{"conformer": "2", "shape": "C1-O2-C3-F4 63°; C5-N6-C7-O8 68°; N6-C7-O8-C9 68°; C7-O8-C9-C10 -179°; O8-C9-C10-O11 -179°; N6 on C12 equatorial; C3 on C17 equatorial", "energy_above_the_lowest_kj_per_mol": 6.51}
{"conformer": "3", "shape": "C1-O2-C3-F4 64°; C5-N6-C7-O8 -64°; N6-C7-O8-C9 -180°; C7-O8-C9-C10 175°; O8-C9-C10-O11 -61°; N6 on C12 equatorial; C3 on C17 equatorial", "energy_above_the_lowest_kj_per_mol": 10.10}

CO[C@@]1(F)CN(COCCO)[C@H]2CNCO[C@H]21:

{"conformer": "1", "shape": "C1-O2-C3-F4 64°; C5-N6-C7-O8 -65°; N6-C7-O8-C9 159°; C7-O8-C9-C10 -168°; O8-C9-C10-O11 58°", "energy_above_the_lowest_kj_per_mol": 0.00}
{"conformer": "2", "shape": "C1-O2-C3-F4 67°; C5-N6-C7-O8 164°; N6-C7-O8-C9 -59°; C7-O8-C9-C10 -43°; O8-C9-C10-O11 82°; N6 on C12 axial; C3 on C17 equatorial; hydrogen bond O11-H···N6 2.01 Å", "energy_above_the_lowest_kj_per_mol": 3.25}
{"conformer": "3", "shape": "C1-O2-C3-F4 66°; C5-N6-C7-O8 -65°; N6-C7-O8-C9 -174°; C7-O8-C9-C10 87°; O8-C9-C10-O11 57°; N6 on C12 axial; C3 on C17 equatorial; hydrogen bond O11-H···O8 2.28 Å", "energy_above_the_lowest_kj_per_mol": 5.65}
{"conformer": "4", "shape": "C1-O2-C3-F4 68°; C5-N6-C7-O8 165°; N6-C7-O8-C9 170°; C7-O8-C9-C10 -175°; O8-C9-C10-O11 60°", "energy_above_the_lowest_kj_per_mol": 7.86}
{"conformer": "5", "shape": "C1-O2-C3-F4 -176°; C5-N6-C7-O8 66°; N6-C7-O8-C9 83°; C7-O8-C9-C10 -80°; O8-C9-C10-O11 80°; N6 on C12 axial; C3 on C17 equatorial; hydrogen bond O11-H···N6 1.99 Å", "energy_above_the_lowest_kj_per_mol": 8.74}